Heats of reaction (computed, gas phase, 298.15 K, from a machine-learned potential, ±0.5 kcal/mol)

| reaction | type | reaction enthalpy (kcal/mol) | ΔG (kcal/mol) |
| --- | --- | --- | --- |
| C=CC(=C)C#N + hydrogen ([H][H]) ⇌ C=C(C#N)CC | hydrogenation of the C=C bond | -27.8 | -19.5 |
| C=CC(=C)C#N + bromine (BrBr) ⇌ C=C(C#N)C(Br)CBr | addition of bromine to the C=C bond | -23.7 | -12.7 |